Conformers (calculated, gas phase, atoms numbered as in the SMILES, hydrogens last, ±0.004 eV)

**F[C@H](C[SiH3])[C@H]1CO1**

| conformer | shape | ΔE (eV) |
| --- | --- | --- |
| 1 | F1-C2-C3-Si4 177°; F1-C2-C5-C6 -145° | 0.000 |
| 2 | F1-C2-C3-Si4 176°; F1-C2-C5-C6 -8° | 0.014 |
| 3 | F1-C2-C3-Si4 51°; F1-C2-C5-C6 -148° | 0.018 |
| 4 | F1-C2-C3-Si4 52°; F1-C2-C5-C6 -12° | 0.022 |
| 5 | F1-C2-C3-Si4 -62°; F1-C2-C5-C6 -13° | 0.034 |

16
F[C@H](C[SiH3])[C@H]1CO1 conformer 1, 0.000 eV
F -0.03 0.36 -2.51
C 0.16 -0.01 -1.17
C -1.13 -0.60 -0.65
Si -1.05 -1.26 1.11
C 0.60 1.20 -0.42
C 1.55 1.09 0.68
O 1.96 1.59 -0.59
H 0.97 -0.74 -1.17
H -1.42 -1.42 -1.30
H -1.92 0.15 -0.72
H 0.10 -2.17 1.25
H -2.29 -2.00 1.40
H -0.91 -0.16 2.08
H -0.10 2.03 -0.42
H 1.95 0.12 0.94
H 1.53 1.82 1.48

16
F[C@H](C[SiH3])[C@H]1CO1 conformer 2, 0.014 eV
F -0.42 1.41 1.59
C -0.11 0.87 0.35
C -1.33 0.13 -0.17
Si -1.17 -0.57 -1.90
C 1.09 -0.03 0.47
C 1.88 -0.11 1.69
O 0.95 -1.14 1.34
H 0.14 1.71 -0.30
H -2.18 0.82 -0.16
H -1.56 -0.68 0.52
H -0.76 0.50 -2.84
H -2.47 -1.11 -2.33
H -0.15 -1.64 -1.95
H 1.57 -0.26 -0.48
H 1.59 0.49 2.54
H 2.92 -0.40 1.63

16
F[C@H](C[SiH3])[C@H]1CO1 conformer 3, 0.018 eV
F -0.76 1.27 1.14
C 0.07 0.35 0.49
C -0.58 -0.03 -0.83
Si -1.10 1.45 -1.86
C 0.28 -0.81 1.39
C 1.55 -1.54 1.37
O 1.24 -0.64 2.43
H 1.02 0.86 0.33
H -1.45 -0.66 -0.63
H 0.12 -0.63 -1.41
H 0.05 2.38 -1.99
H -2.24 2.16 -1.26
H -1.48 0.98 -3.21
H -0.62 -1.33 1.70
H 1.56 -2.59 1.64
H 2.33 -1.21 0.70

16
F[C@H](C[SiH3])[C@H]1CO1 conformer 4, 0.022 eV
F 0.02 -0.02 -1.49
C -0.49 -0.11 -0.19
C 0.28 0.85 0.70
Si 0.35 2.60 0.01
C -0.39 -1.53 0.29
C -0.07 -2.64 -0.60
O 0.92 -2.10 0.29
H -1.54 0.17 -0.25
H 1.28 0.47 0.85
H -0.21 0.88 1.67
H -1.00 3.02 -0.40
H 0.83 3.51 1.07
H 1.26 2.69 -1.14
H -0.96 -1.73 1.19
H 0.12 -2.43 -1.65
H -0.41 -3.64 -0.35

**F[C@H](C[SiH3])[C@@H]1CO1**

| conformer | shape | ΔE (eV) |
| --- | --- | --- |
| 1 | F1-C2-C3-Si4 179°; F1-C2-C5-C6 -91° | 0.000 |
| 2 | F1-C2-C3-Si4 55°; F1-C2-C5-C6 -94° | 0.021 |
| 3 | F1-C2-C3-Si4 -46°; F1-C2-C5-C6 -93° | 0.047 |
| 4 | F1-C2-C3-Si4 50°; F1-C2-C5-C6 18° | 0.055 |
| 5 | F1-C2-C3-Si4 171°; F1-C2-C5-C6 20° | 0.063 |

16
F[C@H](C[SiH3])[C@@H]1CO1 conformer 1, 0.000 eV
F -2.01 -0.53 1.12
C -0.71 -0.23 0.68
C -0.59 1.26 0.47
Si 1.10 1.86 -0.09
C -0.47 -1.03 -0.56
C 0.12 -2.37 -0.48
O 0.92 -1.24 -0.86
H -0.03 -0.57 1.46
H -0.83 1.76 1.41
H -1.34 1.57 -0.26
H 1.10 3.34 0.01
H 2.15 1.33 0.80
H 1.38 1.48 -1.48
H -1.08 -0.78 -1.42
H -0.06 -3.08 -1.27
H 0.35 -2.78 0.50

16
F[C@H](C[SiH3])[C@@H]1CO1 conformer 2, 0.021 eV
F 0.66 -0.68 -1.43
C 0.31 -0.25 -0.15
C -1.05 0.41 -0.19
Si -2.40 -0.67 -0.93
C 1.39 0.68 0.33
C 2.50 0.19 1.14
O 1.40 0.88 1.74
H 0.30 -1.13 0.50
H -1.33 0.66 0.83
H -0.98 1.35 -0.75
H -2.21 -0.86 -2.38
H -2.39 -1.99 -0.26
H -3.70 -0.02 -0.70
H 1.52 1.58 -0.27
H 3.43 0.73 1.14
H 2.56 -0.87 1.37

16
F[C@H](C[SiH3])[C@@H]1CO1 conformer 3, 0.047 eV
F 1.10 1.41 -0.34
C 0.37 0.28 -0.70
C -1.11 0.56 -0.53
Si -1.59 1.39 1.09
C 0.86 -0.87 0.14
C 1.92 -1.74 -0.36
O 0.55 -2.15 -0.40
H 0.61 0.07 -1.75
H -1.46 1.19 -1.34
H -1.65 -0.39 -0.61
H -3.06 1.45 1.16
H -1.09 0.62 2.25
H -1.05 2.76 1.16
H 0.71 -0.77 1.21
H 2.53 -2.28 0.35
H 2.36 -1.54 -1.32

16
F[C@H](C[SiH3])[C@@H]1CO1 conformer 4, 0.055 eV
F 0.43 -1.32 -0.61
C -0.48 -0.38 -0.15
C 0.07 1.01 -0.39
Si 0.65 1.27 -2.16
C -0.75 -0.64 1.31
C 0.15 -1.43 2.14
O -1.10 -1.96 1.68
H -1.40 -0.55 -0.72
H 0.89 1.21 0.30
H -0.72 1.74 -0.18
H 0.89 2.71 -2.37
H 1.90 0.53 -2.43
H -0.40 0.81 -3.09
H -1.35 0.14 1.79
H 0.20 -1.24 3.20
H 1.02 -1.88 1.68

**CS(=O)(=O)CC[C@H](Cl)c1ccncc1**

| conformer | shape | ΔE (eV) |
| --- | --- | --- |
| 1 | C1-S2-C5-C6 175°; S2-C5-C6-C7 72°; C5-C6-C7-Cl8 179°; C6-C7-C9-C10 -109° | 0.000 |
| 2 | C1-S2-C5-C6 64°; S2-C5-C6-C7 70°; C5-C6-C7-Cl8 -180°; C6-C7-C9-C10 -105° | 0.027 |
| 3 | C1-S2-C5-C6 96°; S2-C5-C6-C7 -63°; C5-C6-C7-Cl8 -58°; C6-C7-C9-C10 74° | 0.047 |
| 4 | C1-S2-C5-C6 -74°; S2-C5-C6-C7 -80°; C5-C6-C7-Cl8 -66°; C6-C7-C9-C10 75° | 0.049 |
| 5 | C1-S2-C5-C6 179°; S2-C5-C6-C7 179°; C5-C6-C7-Cl8 65°; C6-C7-C9-C10 -79° | 0.059 |

**O=S(=O)(NC1CCCCC1)c1ncns1**

| conformer | shape | ΔE (eV) |
| --- | --- | --- |
| 1 | O1-S2-N4-C5 -176°; S2-N4-C5-C6 133°; O1-S2-C11-N12 69°; N4 on C5 equatorial | 0.000 |
| 2 | O1-S2-N4-C5 -179°; S2-N4-C5-C6 124°; O1-S2-C11-N12 66°; N4 on C5 equatorial | 0.004 |
| 3 | O1-S2-N4-C5 177°; S2-N4-C5-C6 -113°; O1-S2-C11-N12 172°; N4 on C5 equatorial | 0.013 |
| 4 | O1-S2-N4-C5 47°; S2-N4-C5-C6 -99°; O1-S2-C11-N12 -160°; N4 on C5 axial | 0.029 |
| 5 | O1-S2-N4-C5 9°; S2-N4-C5-C6 76°; O1-S2-C11-N12 -47°; N4 on C5 axial | 0.082 |